**Computed electron affinities of radicals (gas phase, 298.15 K, machine-learned potential, ±0.03 eV)**

radical: anion | electron affinity (eV)
COC(=O)[C](Nc1ccc([N+](=O)[O-])cc1)C(=O)O: COC(=O)[C-](Nc1ccc([N+](=O)[O-])cc1)C(=O)O | 3.306
COC(=O)C([N]c1ccc([N+](=O)[O-])cc1)C(=O)O: COC(=O)C([N-]c1ccc([N+](=O)[O-])cc1)C(=O)O | 3.681